**Conformers, computed (gas phase, atoms numbered as in the SMILES, hydrogens last, ±0.4 kJ/mol)**

CO[C@@H]1CCN[C@@H](OC)C1

| conformer | shape | ΔE (kJ/mol) |
| --- | --- | --- |
| 1 | C1-O2-C3-C4 -76°; N6-C7-O8-C9 -64°; O2 on C3 equatorial; O8 on C7 axial | 0.0 |
| 2 | C1-O2-C3-C4 -164°; N6-C7-O8-C9 -68°; O2 on C3 axial; O8 on C7 equatorial | 1.3 |
| 3 | C1-O2-C3-C4 -168°; N6-C7-O8-C9 67°; O2 on C3 axial; O8 on C7 equatorial | 6.6 |
| 4 | C1-O2-C3-C4 -166°; N6-C7-O8-C9 -163°; O2 on C3 axial; O8 on C7 equatorial | 9.2 |
| 5 | C1-O2-C3-C4 -80°; N6-C7-O8-C9 -66° | 13.4 |

CO[C@@H]1CCN[C@H](OC)C1

| conformer | shape | ΔE (kJ/mol) |
| --- | --- | --- |
| 1 | C1-O2-C3-C4 -167°; N6-C7-O8-C9 -67°; O2 on C3 equatorial; O8 on C7 equatorial | 0.0 |
| 2 | C1-O2-C3-C4 -73°; N6-C7-O8-C9 -68°; O2 on C3 equatorial; O8 on C7 equatorial | 0.0 |
| 3 | C1-O2-C3-C4 -69°; N6-C7-O8-C9 68°; O2 on C3 equatorial; O8 on C7 equatorial | 2.7 |
| 4 | C1-O2-C3-C4 -71°; N6-C7-O8-C9 163°; O2 on C3 equatorial; O8 on C7 equatorial | 3.0 |
| 5 | C1-O2-C3-C4 -167°; N6-C7-O8-C9 161°; O2 on C3 equatorial; O8 on C7 equatorial | 3.5 |

CC(=O)c1oc(S(=O)(=O)NC(F)F)nc1S(=O)(=O)N/C=N/O

| conformer | shape | ΔE (kJ/mol) |
| --- | --- | --- |
| 1 | C1-C2-C4-O5 -6°; O5-C6-S7-O8 -92°; C6-S7-N10-C11 79°; S7-N10-C11-F12 -125°; N14-C15-S16-O17 -17°; hydrogen bond N19-H···O3 2.04 Å | 0.0 |
| 2 | C1-C2-C4-O5 8°; O5-C6-S7-O8 164°; C6-S7-N10-C11 -68°; S7-N10-C11-F12 -153°; N14-C15-S16-O17 14°; hydrogen bond N19-H···O3 2.08 Å | 0.6 |
| 3 | C1-C2-C4-O5 7°; O5-C6-S7-O8 171°; C6-S7-N10-C11 -66°; S7-N10-C11-F12 -154°; N14-C15-S16-O17 -118°; hydrogen bond N19-H···O3 2.06 Å | 0.8 |
| 4 | C1-C2-C4-O5 1°; O5-C6-S7-O8 -105°; C6-S7-N10-C11 81°; S7-N10-C11-F12 -125°; N14-C15-S16-O17 113° | 12.8 |
| 5 | C1-C2-C4-O5 168°; O5-C6-S7-O8 -157°; C6-S7-N10-C11 -70°; S7-N10-C11-F12 -156°; N14-C15-S16-O17 143° | 13.2 |